Reaction energies, calculated (isolated molecules, 298.15 K, ±3 kJ/mol):

{"reaction": "NCCCBr + ClCl (chlorine) ⇌ NCC(Cl)CBr + Cl (hydrogen chloride)", "type": "chlorination of a saturated carbon", "heat_of_reaction_kj_per_mol": -130, "delta_g_kj_per_mol": -127}
{"reaction": "CS(=O)(=O)c1ccc(N)s1 + ClCl (chlorine) ⇌ CS(=O)(=O)c1cc(Cl)c(N)s1 + Cl (hydrogen chloride)", "type": "chlorination of the aromatic ring", "heat_of_reaction_kj_per_mol": -118, "delta_g_kj_per_mol": -116}
{"reaction": "CC(=O)CN1CC1c1ccc(Cl)cc1 + CN (methylamine) ⇌ CN=C(C)CN1CC1c1ccc(Cl)cc1 + O (water)", "type": "imine formation with methylamine", "heat_of_reaction_kj_per_mol": -5, "delta_g_kj_per_mol": -2}
{"reaction": "C=Cc1cnc(Cc2ccccc2)nc1 + O (water) ⇌ CC(O)c1cnc(Cc2ccccc2)nc1", "type": "addition of water to the C=C bond", "heat_of_reaction_kj_per_mol": -40, "delta_g_kj_per_mol": 8}
{"reaction": "O=C1OCC(Oc2ccccc2)C1F + ClCl (chlorine) ⇌ O=C1OCC(Cl)(Oc2ccccc2)C1F + Cl (hydrogen chloride)", "type": "chlorination of a saturated carbon", "heat_of_reaction_kj_per_mol": -119, "delta_g_kj_per_mol": -114}
{"reaction": "COC(=O)c1cc(N)[nH]n1 + O[N+](=O)[O-] (nitric acid) ⇌ COC(=O)c1n[nH]c(N)c1[N+](=O)[O-] + O (water)", "type": "nitration of the aromatic ring with nitric acid", "heat_of_reaction_kj_per_mol": -114, "delta_g_kj_per_mol": -106}
{"reaction": "O=C(O)c1ncc(C(F)(F)F)cn1 + C (methane) ⇌ Cc1ncc(C(F)(F)F)cn1 + O=CO (formic acid)", "type": "exchange of groups with methane", "heat_of_reaction_kj_per_mol": 1, "delta_g_kj_per_mol": -11}
{"reaction": "O=C(S)CCc1ccccc1 + ClCl (chlorine) ⇌ O=C(S)CCc1cccc(Cl)c1 + Cl (hydrogen chloride)", "type": "chlorination of the aromatic ring", "heat_of_reaction_kj_per_mol": -124, "delta_g_kj_per_mol": -121}
{"reaction": "CC(C)C1CCNCN1 + C (methane) ⇌ CC1CCNCN1 + CCC (propane)", "type": "exchange of groups with methane", "heat_of_reaction_kj_per_mol": 13, "delta_g_kj_per_mol": 6}
{"reaction": "N#CN1CC(CO)CC1=O + ClCl (chlorine) ⇌ N#CN1CC(C(O)Cl)CC1=O + Cl (hydrogen chloride)", "type": "chlorination of a saturated carbon", "heat_of_reaction_kj_per_mol": -138, "delta_g_kj_per_mol": -135}